## Computed enthalpies of homolysis (gas phase, 298.15 K, ±2 kJ/mol)

### C=CC=Nc1ccco1

bond	radicals formed	enthalpy of homolysis (kJ/mol)
C-H	C=[C]C=Nc1ccco1 + [H]	417.1
C-H	C=C[C]=Nc1ccco1 + [H]	423.3
C-N	C=CC=[N] + [c]1ccco1	432.4
C-C	[CH]=C + [CH]=Nc1ccco1	453.7
C-H	[CH]=CC=Nc1ccco1 + [H]	468.5
C-H	C=CC=Nc1cc[c]o1 + [H]	497.6
C-H	C=CC=Nc1c[c]co1 + [H]	501.9
C-H	C=CC=Nc1[c]cco1 + [H]	505.4

### C=CCC=CC=NC(=C)C

bond	radicals formed	enthalpy of homolysis (kJ/mol)
C-H	C=C[CH]C=CC=NC(=C)C + [H]	302.4
C-C	[CH]=C + [CH2]C=CC=NC(=C)C	339.8
C-C	C=[C]N=CC=CCC=C + [CH3]	355.0
C-C	[CH2]C=C + [CH]=CC=NC(=C)C	366.4
C-N	C=CCC=CC=[N] + C=[C]C	372.9
C-H	[CH2]C(=C)N=CC=CCC=C + [H]	375.1
C-H	C=CCC=C[C]=NC(=C)C + [H]	415.0
C-H	C=CCC=[C]C=NC(=C)C + [H]	438.9
C-C	[CH]=CCC=C + [CH]=NC(=C)C	447.6
C-H	C=[C]CC=CC=NC(=C)C + [H]	453.7
C-H	C=CC[C]=CC=NC(=C)C + [H]	455.9
C-H	[CH]=CCC=CC=NC(=C)C + [H]	465.4
C-H	[CH]=C(C)N=CC=CCC=C + [H]	474.0

### C=CN=CC=CC1CC1

bond	radicals formed	enthalpy of homolysis (kJ/mol)
C-H	C=CN=CC=C[C]1CC1 + [H]	376.0
C-N	[CH]=C + [N]=CC=CC1CC1	385.2
C-H	C=[C]N=CC=CC1CC1 + [H]	390.7
C-H	C=CN=[C]C=CC1CC1 + [H]	413.5
C-C	[CH]=NC=C + [CH]=CC1CC1	452.9
C-H	C=CN=CC=CC1[CH]C1 + [H]	454.4
C-H	C=CN=CC=[C]C1CC1 + [H]	455.1
C-H	C=CN=C[C]=CC1CC1 + [H]	471.4
C-C	[CH]=CC=NC=C + [CH]1CC1	473.5
C-H	[CH]=CN=CC=CC1CC1 + [H]	477.7

### CC#CC=CC=N

bond	radicals formed	enthalpy of homolysis (kJ/mol)
C-H	[CH2]C#CC=CC=N + [H]	362.1
N-H	CC#CC=CC=[N] + [H]	379.9
C-H	CC#CC=C[C]=N + [H]	379.9
C-H	CC#C[C]=CC=N + [H]	423.3
C-C	[CH]=CC#CC + [CH]=N	442.5
C-H	CC#CC=[C]C=N + [H]	455.1
C-C	[CH3] + [C]#CC=CC=N	518.1
C-C	[C]#CC + [CH]=CC=N	580.7

### CC#CC=CC=NC(F)F

bond	radicals formed	enthalpy of homolysis (kJ/mol)
C-H	CC#CC=CC=N[C](F)F + [H]	339.8
C-N	CC#CC=CC=[N] + F[CH]F	356.4
C-H	[CH2]C#CC=CC=NC(F)F + [H]	363.2
C-F	CC#CC=CC=N[CH]F + [F]	407.3
C-H	CC#CC=C[C]=NC(F)F + [H]	420.8
C-H	CC#C[C]=CC=NC(F)F + [H]	423.3
C-C	[CH]=CC#CC + [CH]=NC(F)F	460.6
C-H	CC#CC=[C]C=NC(F)F + [H]	463.5
C-C	[CH3] + [C]#CC=CC=NC(F)F	524.3
C-C	[C]#CC + [CH]=CC=NC(F)F	583.4

### CC#CC=CC=NCCl

bond	radicals formed	enthalpy of homolysis (kJ/mol)
C-Cl	[CH2]N=CC=CC#CC + [Cl]	266.5
C-N	CC#CC=CC=[N] + [CH2]Cl	309.5
C-H	CC#CC=CC=N[CH]Cl + [H]	321.5
C-H	[CH2]C#CC=CC=NCCl + [H]	362.4
C-H	CC#CC=C[C]=NCCl + [H]	383.3
C-H	CC#C[C]=CC=NCCl + [H]	423.0
C-H	CC#CC=[C]C=NCCl + [H]	454.5
C-C	[CH]=CC#CC + [CH]=NCCl	455.2
C-C	[CH3] + [C]#CC=CC=NCCl	520.6
C-C	[C]#CC + [CH]=CC=NCCl	585.9